Computed bond lengths and angles of O=C(O)/C=C/CC(F)F (isolated molecules, atoms numbered as in the SMILES, hydrogens last)

bond,length (Å)
O1=C2,1.204
C2-O3,1.350
C2-C4,1.478
C4=C5,1.334
C5-C6,1.493
C6-C7,1.509
C7-F8,1.358
C7-F9,1.359
O3-H10,0.965
C4-H11,1.081
C5-H12,1.084
C6-H13,1.089
C6-H14,1.092
C7-H15,1.089

angle,value (degrees)
O1-C2-O3,122.9
O1-C2-C4,126.0
O3-C2-C4,111.1
C2-C4-C5,120.3
C4-C5-C6,123.7
C5-C6-C7,111.7
C6-C7-F8,109.6
C6-C7-F9,109.9
F8-C7-F9,107.2